Reaction thermochemistry, calculated (gas phase, 298.15 K, machine-learned potential, ±3 kJ/mol)

reaction: type, ΔH (kJ/mol), Gibbs energy of reaction (kJ/mol), log10 K
- COc1cncc(S)c1 + nitric acid (O[N+](=O)[O-]) -> COc1cnc([N+](=O)[O-])c(S)c1 + water (O): nitration of the aromatic ring with nitric acid, -114.4, -106.6, 18.7
- COc1cncc(S)c1 + chlorine (ClCl) -> COc1cc(S)cnc1Cl + hydrogen chloride (Cl): chlorination of the aromatic ring, -122.0, -119.8, 21.0
- COc1cncc(S)c1 + chlorine (ClCl) -> Sc1cncc(OCCl)c1 + hydrogen chloride (Cl): chlorination of a saturated carbon, -123.8, -120.9, 21.2
- COc1cncc(S)c1 + chlorine (ClCl) -> COc1cnc(Cl)c(S)c1 + hydrogen chloride (Cl): chlorination of the aromatic ring, -127.3, -124.3, 21.8
- COc1cncc(S)c1 + nitric acid (O[N+](=O)[O-]) -> COc1cncc(S)c1[N+](=O)[O-] + water (O): nitration of the aromatic ring with nitric acid, -93.8, -87.2, 15.3
- O=C(C=CCO)CCO -> O=CC=CC(=O)CCO + hydrogen ([H][H]): loss of hydrogen from the alcohol, 77.4, 40.5, -7.1
- O=C(C=CCO)CCO + bromine (BrBr) -> O=C(CCO)C(Br)C(Br)CO: addition of bromine to the C=C bond, -106.4, -55.5, 9.7
- O=C(C=CCO)CCO + hydrogen cyanide (C#N) -> N#CC(O)(C=CCO)CCO: addition of hydrogen cyanide to the carbonyl group, -33.6, 13.7, -2.4
- O=C(C=CCO)CCO + methylamine (CN) -> CN=C(C=CCO)CCO + water (O): imine formation with methylamine, -3.1, 2.8, -0.5
- O=C(C=CCO)CCO + chlorine (ClCl) -> O=C(C=CCO)C(Cl)CO + hydrogen chloride (Cl): chlorination of a saturated carbon, -116.1, -112.6, 19.7
- O=C(C=CCO)CCO + methanol (CO) -> COC(O)(C=CCO)CCO: addition of methanol to the carbonyl group, -21.9, 33.7, -5.9
- O=C(C=CCO)CCO -> C=CC(=O)C=CCO + water (O): loss of water, 46.2, -2.0, 0.4
- O=C(C=CCO)CCO + hydrogen ([H][H]) -> O=C(CCO)CCCO: hydrogenation of the C=C bond, -119.8, -82.8, 14.5